# Conformers, computed (gas phase, atoms numbered as in the SMILES, hydrogens last, machine-learned potential, ±0.4 kJ/mol)

## COP(=O)(OC)[C@H]1CCC[C@@H](C(F)(F)F)C1

{"conformer": "1", "shape": "C1-O2-P3-O4 -48°; O2-P3-O5-C6 -145°; O2-P3-C7-C8 68°; C10-C11-C12-F13 62°; P3 on C7 equatorial; C12 on C11 equatorial", "delta_e_kj_per_mol": 0.0}
{"conformer": "2", "shape": "C1-O2-P3-O4 48°; O2-P3-O5-C6 146°; O2-P3-C7-C8 170°; C10-C11-C12-F13 -177°; P3 on C7 equatorial; C12 on C11 equatorial", "delta_e_kj_per_mol": 0.5}
{"conformer": "3", "shape": "C1-O2-P3-O4 -50°; O2-P3-O5-C6 -146°; O2-P3-C7-C8 -178°; C10-C11-C12-F13 63°; P3 on C7 equatorial; C12 on C11 equatorial", "delta_e_kj_per_mol": 0.6}
{"conformer": "4", "shape": "C1-O2-P3-O4 18°; O2-P3-O5-C6 -75°; O2-P3-C7-C8 -56°; C10-C11-C12-F13 -58°; P3 on C7 equatorial; C12 on C11 equatorial", "delta_e_kj_per_mol": 0.9}
{"conformer": "5", "shape": "C1-O2-P3-O4 -31°; O2-P3-O5-C6 79°; O2-P3-C7-C8 55°; C10-C11-C12-F13 -178°; P3 on C7 equatorial; C12 on C11 equatorial", "delta_e_kj_per_mol": 1.2}

## COP(=O)(OC)[C@H]1CCC[C@H](SC)C1

{"conformer": "1", "shape": "C1-O2-P3-O4 37°; O2-P3-O5-C6 -78°; O2-P3-C7-C8 179°; C10-C11-S12-C13 170°; P3 on C7 equatorial; S12 on C11 axial", "delta_e_kj_per_mol": 0.0}
{"conformer": "2", "shape": "C1-O2-P3-O4 -23°; O2-P3-O5-C6 76°; O2-P3-C7-C8 179°; C10-C11-S12-C13 67°; P3 on C7 axial; S12 on C11 equatorial", "delta_e_kj_per_mol": 0.4}
{"conformer": "3", "shape": "C1-O2-P3-O4 37°; O2-P3-O5-C6 -77°; O2-P3-C7-C8 179°; C10-C11-S12-C13 69°; P3 on C7 equatorial; S12 on C11 axial", "delta_e_kj_per_mol": 1.5}
{"conformer": "4", "shape": "C1-O2-P3-O4 -49°; O2-P3-O5-C6 -145°; O2-P3-C7-C8 66°; C10-C11-S12-C13 67°; P3 on C7 equatorial; S12 on C11 axial", "delta_e_kj_per_mol": 2.3}
{"conformer": "5", "shape": "C1-O2-P3-O4 51°; O2-P3-O5-C6 134°; O2-P3-C7-C8 51°; C10-C11-S12-C13 69°; P3 on C7 axial; S12 on C11 equatorial", "delta_e_kj_per_mol": 10.1}

## COP(=O)(OC)[C@H]1CCC[C@@H](SC)C1

{"conformer": "1", "shape": "C1-O2-P3-O4 47°; O2-P3-O5-C6 158°; O2-P3-C7-C8 -75°; C10-C11-S12-C13 -171°; P3 on C7 equatorial; S12 on C11 equatorial", "delta_e_kj_per_mol": 0.0}
{"conformer": "2", "shape": "C1-O2-P3-O4 19°; O2-P3-O5-C6 -76°; O2-P3-C7-C8 63°; C10-C11-S12-C13 -172°; P3 on C7 equatorial; S12 on C11 equatorial", "delta_e_kj_per_mol": 0.0}
{"conformer": "3", "shape": "C1-O2-P3-O4 48°; O2-P3-O5-C6 145°; O2-P3-C7-C8 168°; C10-C11-S12-C13 65°; P3 on C7 equatorial; S12 on C11 equatorial", "delta_e_kj_per_mol": 1.5}
{"conformer": "4", "shape": "C1-O2-P3-O4 -46°; O2-P3-O5-C6 -158°; O2-P3-C7-C8 -52°; C10-C11-S12-C13 -68°; P3 on C7 equatorial; S12 on C11 equatorial", "delta_e_kj_per_mol": 1.7}
{"conformer": "5", "shape": "C1-O2-P3-O4 -39°; O2-P3-O5-C6 51°; O2-P3-C7-C8 69°; C10-C11-S12-C13 -67°; P3 on C7 equatorial; S12 on C11 equatorial", "delta_e_kj_per_mol": 7.9}

## CP(C)(=O)[C@H]1CCC[C@H](c2ccccc2)C1

{"conformer": "1", "shape": "C1-P2-C5-C6 172°; C8-C9-C10-C11 121°; P2 on C5 axial; C10 on C9 equatorial", "delta_e_kj_per_mol": 0.0}
{"conformer": "2", "shape": "C1-P2-C5-C6 171°; C8-C9-C10-C11 5°; P2 on C5 equatorial; C10 on C9 axial", "delta_e_kj_per_mol": 5.5}
{"conformer": "3", "shape": "C1-P2-C5-C6 -93°; C8-C9-C10-C11 120°; P2 on C5 axial; C10 on C9 equatorial", "delta_e_kj_per_mol": 10.1}
{"conformer": "4", "shape": "C1-P2-C5-C6 72°; C8-C9-C10-C11 -61°; P2 on C5 axial; C10 on C9 equatorial", "delta_e_kj_per_mol": 11.3}
{"conformer": "5", "shape": "C1-P2-C5-C6 58°; C8-C9-C10-C11 -60°", "delta_e_kj_per_mol": 17.4}

## CP(C)(=O)[C@H]1CCC[C@@H](c2ccccc2)C1

{"conformer": "1", "shape": "C1-P2-C5-C6 65°; C8-C9-C10-C11 -116°; P2 on C5 equatorial; C10 on C9 equatorial", "delta_e_kj_per_mol": 0.0}
{"conformer": "2", "shape": "C1-P2-C5-C6 -74°; C8-C9-C10-C11 60°; P2 on C5 equatorial; C10 on C9 equatorial", "delta_e_kj_per_mol": 1.1}
{"conformer": "3", "shape": "C1-P2-C5-C6 56°; C8-C9-C10-C11 37°; P2 on C5 equatorial; C10 on C9 equatorial", "delta_e_kj_per_mol": 3.8}
{"conformer": "4", "shape": "C1-P2-C5-C6 70°; C8-C9-C10-C11 64°", "delta_e_kj_per_mol": 22.3}

## CS(=O)(=O)[C@H]1CCC[C@H](C(=O)N=[N+]=[N-])C1

{"conformer": "1", "shape": "C1-S2-C5-C6 170°; C8-C9-C10-O11 -124°; C9-C10-N12-N13 180°; S2 on C5 equatorial; C10 on C9 axial", "delta_e_kj_per_mol": 0.0}
{"conformer": "2", "shape": "C1-S2-C5-C6 171°; C8-C9-C10-O11 14°; C9-C10-N12-N13 -177°; S2 on C5 equatorial; C10 on C9 axial", "delta_e_kj_per_mol": 4.4}
{"conformer": "3", "shape": "C1-S2-C5-C6 166°; C8-C9-C10-O11 -114°; C9-C10-N12-N13 -179°; S2 on C5 axial; C10 on C9 equatorial", "delta_e_kj_per_mol": 5.3}
{"conformer": "4", "shape": "C1-S2-C5-C6 66°; C8-C9-C10-O11 -104°; C9-C10-N12-N13 -177°; S2 on C5 axial; C10 on C9 equatorial", "delta_e_kj_per_mol": 7.2}
{"conformer": "5", "shape": "C1-S2-C5-C6 -61°; C8-C9-C10-O11 -116°; C9-C10-N12-N13 -179°; S2 on C5 equatorial; C10 on C9 axial", "delta_e_kj_per_mol": 7.7}